Calculated conformers of C=C(C)[C@@H](O)C(=O)C[SiH3] (isolated molecules, atoms numbered as in the SMILES, hydrogens last, from a machine-learned potential, ±0.4 kJ/mol):

{"conformer": "1", "shape": "C1-C2-C4-O5 133°; C2-C4-O5-H16 123°; C2-C4-C6-O7 -121°; C4-C6-C8-Si9 -107°; hydrogen bond O5-H···O7 1.97 Å", "delta_e_kj_per_mol": 0.00}
{"conformer": "2", "shape": "C1-C2-C4-O5 124°; C2-C4-O5-H16 123°; C2-C4-C6-O7 -120°; C4-C6-C8-Si9 90°; hydrogen bond O5-H···O7 1.96 Å", "delta_e_kj_per_mol": 0.45}
{"conformer": "3", "shape": "C1-C2-C4-O5 126°; C2-C4-O5-H16 125°; C2-C4-C6-O7 -123°; C4-C6-C8-Si9 82°; hydrogen bond O5-H···O7 1.95 Å", "delta_e_kj_per_mol": 0.64}
{"conformer": "4", "shape": "C1-C2-C4-O5 126°; C2-C4-O5-H16 123°; C2-C4-C6-O7 -121°; C4-C6-C8-Si9 163°; hydrogen bond O5-H···O7 1.98 Å", "delta_e_kj_per_mol": 5.41}
{"conformer": "5", "shape": "C1-C2-C4-O5 -111°; C2-C4-O5-H16 105°; C2-C4-C6-O7 -107°; C4-C6-C8-Si9 93°; hydrogen bond O5-H···O7 2.03 Å", "delta_e_kj_per_mol": 8.91}